Bond lengths and angles of ethyl nitrate, CCO[N+](=O)[O-] (computed, isolated molecules, atoms numbered as in the SMILES, hydrogens last)

bond    length (Å)
C1-C2   1.508
C2-O3   1.443
O3-N4   1.398
N4=O5   1.198
N4-O6   1.207
C1-H7   1.087
C1-H8   1.087
C1-H9   1.088
C2-H10  1.088
C2-H11  1.087

angle     value (degrees)
C1-C2-O3  105.2
C2-O3-N4  113.2
O3-N4-O5  113.0
O3-N4-O6  117.5
O5-N4-O6  129.4